**Reaction enthalpies from bond strengths (computed, isolated molecules, 298.15 K, bond dissociation enthalpies in kJ/mol, ±2 kJ/mol)**

CCc1csc(S)n1 + CCl -> CCC + Sc1nc(Cl)cs1: ΔH 16.9 kJ/mol
  broken: C-C in CCc1csc(S)n1 444.4, C-Cl in CCl 349.7
  formed: C-C in CCC 372.4, C-Cl in Sc1nc(Cl)cs1 404.8

CCc1nc(C)cs1 + F -> CF + Cc1csc(C)n1: ΔH 58.6 kJ/mol
  broken: C-C in CCc1nc(C)cs1 320.8, F-H in F 570.3
  formed: C-F in CF 461.5, C-H in Cc1csc(C)n1 371.0

CCc1nc(C=O)cs1 + CCl -> CC=O + CCc1nc(Cl)cs1: ΔH 11.8 kJ/mol
  broken: C-C in CCc1nc(C=O)cs1 420.7, C-Cl in CCl 349.7
  formed: C-C in CC=O 353.0, C-Cl in CCc1nc(Cl)cs1 405.6